Computed electron affinities of radicals (isolated molecules, 298.15 K, ±0.5 kcal/mol)

radical,anion,electron affinity (kcal/mol)
N[C](CO)C(=O)NCC=O,N[C-](CO)C(=O)NCC=O,38.0
NC(CO)C(=O)[N]CC=O,NC(CO)C(=O)[N-]CC=O,82.0
NC(CO)C(=O)N[CH]C=O,NC(CO)C(=O)N[CH-]C=O,47.8
C=CCOC(=O)[N]CCN,C=CCOC(=O)[N-]CCN,66.5
C=CCOC(=O)NCC[NH],C=CCOC(=O)NCC[NH-],32.7
[C]#CCCC(=O)F,[C-]#CCCC(=O)F,74.4
C#CC[CH]C(=O)F,C#CC[CH-]C(=O)F,52.8
[C]#Cc1cc(C2CC2)n[nH]1,[C-]#Cc1cc(C2CC2)n[nH]1,76.5
C#CC1=CC(C2CC2)=N[N]1,C#Cc1cc(C2CC2)n[n-]1,67.7